**Computed reaction thermochemistry (isolated molecules, 298.15 K, ±0.3 to 0.8 kcal/mol)**

reaction: heat of reaction (kcal/mol)
- C#Cc1ccc(C=C)cc1CC + Br (hydrogen bromide) -> C#Cc1ccc(C(C)Br)cc1CC: -16.2
- C#Cc1ccc(C=C)cc1CC + ClCl (chlorine) -> C#Cc1ccc(C=C)cc1C(C)Cl + Cl (hydrogen chloride): -29.6
- C#Cc1ccc(C=C)cc1CC + Cl (hydrogen chloride) -> C#Cc1ccc(CCCl)cc1CC: -12.8
- C#Cc1ccc(C=C)cc1CC + ClCl (chlorine) -> C#Cc1cc(Cl)c(C=C)cc1CC + Cl (hydrogen chloride): -28.4
- CCCCCCC(=O)OC + ClCl (chlorine) -> CCC(Cl)CCCC(=O)OC + Cl (hydrogen chloride): -32.8
- CCCCCCC(=O)OC + O (water) -> CCCCCCC(=O)O + CO (methanol): 5.2
- CCCCCCC(=O)OC + C (methane) -> CCC (propane) + CCCCC(=O)OC: 2.6
- CCCCCCC(=O)OC + ClCl (chlorine) -> CCCCCC(Cl)C(=O)OC + Cl (hydrogen chloride): -26.6
- C=CF + O (water) -> CC(O)F: -21.3
- C=CF + Br (hydrogen bromide) -> CC(F)Br: -18.8
- C=CF + Cl (hydrogen chloride) -> FCCCl: -13.2
- C=CF + [H][H] (hydrogen) -> CCF: -30.8